Electron affinities of radicals (calculated, isolated molecules, 298.15 K, machine-learned potential, ±0.6 kcal/mol)

{"radical": "[CH2]C(=O)CC=CC=CC=O", "anion": "[CH2-]C(=O)CC=CC=CC=O", "electron_affinity_kcal_per_mol": 54.7}
{"radical": "CC(=O)[CH]C=CC=CC=O", "anion": "CC(=O)[CH-]C=CC=CC=O", "electron_affinity_kcal_per_mol": 60.0}
{"radical": "[NH]c1ccc(C(O)C(=O)CO)cc1", "anion": "[NH-]c1ccc(C(O)C(=O)CO)cc1", "electron_affinity_kcal_per_mol": 49.3}
{"radical": "Nc1ccc([C](O)C(=O)CO)cc1", "anion": "Nc1ccc([C-](O)C(=O)CO)cc1", "electron_affinity_kcal_per_mol": 43.0}
{"radical": "Nc1ccc(C([O])C(=O)CO)cc1", "anion": "Nc1ccc(C([O-])C(=O)CO)cc1", "electron_affinity_kcal_per_mol": 66.0}
{"radical": "Nc1ccc(C(O)C(=O)[CH]O)cc1", "anion": "Nc1ccc(C(O)C(=O)[CH-]O)cc1", "electron_affinity_kcal_per_mol": 43.5}
{"radical": "Nc1ccc(C(O)C(=O)C[O])cc1", "anion": "Nc1ccc(C(O)C(=O)C[O-])cc1", "electron_affinity_kcal_per_mol": 63.7}